Calculated geometry and vibrations of O=C[C@@H]1CCCc2cnc(/C=C/c3ccccc3)nc21, C17H16N2O (isolated molecules, Å, at the energy minimum):

36
O=C[C@@H]1CCCc2cnc(/C=C/c3ccccc3)nc21
O 3.9288 -0.6400 -3.1995
C 3.0759 -0.1480 -2.5042
C 3.3295 0.3904 -1.1026
C 4.7199 0.0437 -0.5898
C 4.7684 -1.3938 -0.0844
C 3.8286 -1.5660 1.1021
C 2.4556 -1.0306 0.8021
C 1.3284 -1.4208 1.5238
N 0.1076 -0.9591 1.2923
C -0.0097 -0.0668 0.2954
C -1.3324 0.4791 -0.0081
C -2.4420 0.1224 0.6567
C -3.7953 0.6181 0.4106
C -4.1140 1.4818 -0.6454
C -5.4157 1.9207 -0.8314
C -6.4286 1.5083 0.0323
C -6.1276 0.6503 1.0826
C -4.8225 0.2092 1.2664
N 0.9984 0.3773 -0.4640
C 2.2208 -0.1012 -0.2066
H 2.0344 -0.0500 -2.8508
H 3.1972 1.4734 -1.1932
H 5.4398 0.1912 -1.3929
H 4.9818 0.7231 0.2244
H 5.7848 -1.6579 0.2061
H 4.4788 -2.0696 -0.8916
H 4.2361 -1.0310 1.9652
H 3.7539 -2.6147 1.3933
H 1.4241 -2.1475 2.3240
H -1.3485 1.2001 -0.8136
H -2.3326 -0.5994 1.4578
H -3.3426 1.8073 -1.3289
H -5.6447 2.5847 -1.6530
H -7.4423 1.8519 -0.1165
H -6.9062 0.3238 1.7574
H -4.5883 -0.4604 2.0837

Frequencies (harmonic, cm-1): 16, 32, 54, 70, 77, 99, 123, 172, 188, 191, 229, 266, 303, 318, 360, 379, 408, 426, 438, 468, 497, 509, 559, 617, 627, 651, 659, 698, 709, 750, 762, 792, 813, 834, 852, 868, 879, 891, 903, 932, 941, 968, 988, 991, 994, 1002, 1013, 1017, 1042, 1050, 1098, 1100, 1115, 1170, 1173, 1191, 1199, 1204, 1220, 1232, 1256, 1268, 1293, 1310, 1315, 1321, 1339, 1341, 1361, 1373, 1382, 1392, 1408, 1431, 1465, 1482, 1486, 1491, 1505, 1533, 1593, 1623, 1626, 1649, 1689, 1776, 2967, 3020, 3030, 3043, 3049, 3076, 3100, 3111, 3148, 3167, 3176, 3182, 3190, 3195, 3202, 3209
Zero-point energy: 769.8 kJ/mol
Entropy at 298.15 K (vibrations below 60 cm^-1 counted as 60): 550.1 J/(mol K)
Rotational constants (GHz): 0.994, 0.127, 0.115